**Reaction enthalpies from bond strengths (calculated, gas phase, 298.15 K, bond dissociation enthalpies in kcal/mol, from a machine-learned potential, ±0.5 kcal/mol)**

C=Cc1ncon1 + F (hydrogen fluoride) → C=CF + c1ncon1: ΔH 18.2 kcal/mol
  broken: C-C in C=Cc1ncon1 125.3, F-H in F (hydrogen fluoride) 136.3
  formed: C-F in C=CF 124.1, C-H in c1ncon1 119.3